Distorted molecules, calculated positions (Å) and forces (eV/Å, ±0.009). Atoms in the order of the SMILES, hydrogens last

# CC(=O)CC(=N)Cc1ccco1

Energy above the relaxed shape: 2.286 eV

atom x y z Fx Fy Fz
C1 0.863 0.133 2.688 -3.432 -5.946 -1.250
C2 1.084 -0.622 1.338 -3.904 -7.367 2.462
O3 0.666 -1.929 1.262 2.383 6.676 0.213
C4 1.552 0.098 0.196 3.364 1.368 -0.415
C5 1.445 -0.555 -1.141 1.528 -0.772 -1.584
N6 2.552 -0.720 -1.855 -2.931 0.087 1.262
C7 0.031 -1.031 -1.585 0.686 0.411 3.133
C8 -1.058 -0.124 -1.038 2.755 1.394 -3.212
C9 -1.962 -0.148 -0.082 0.490 -0.377 -0.504
C10 -2.580 1.100 -0.061 -1.673 -0.879 2.036
C11 -2.038 1.851 -0.967 2.132 1.531 -2.399
O12 -1.030 1.203 -1.617 -0.359 -2.217 0.723
H13 -0.023 0.678 2.528 -0.673 1.411 -0.005
H14 1.691 0.561 2.966 4.120 3.203 1.379
H15 0.602 -0.630 3.515 0.428 0.935 -1.550
H16 1.075 1.096 0.202 0.429 -0.253 -0.081
H17 2.735 0.211 0.439 -2.503 0.186 -0.732
H18 2.265 -1.191 -2.728 0.301 0.254 0.237
H19 -0.073 -2.039 -1.165 -0.181 0.283 0.155
H20 0.090 -1.153 -2.608 -0.472 0.159 -2.315
H21 -2.075 -0.996 0.484 -0.722 -1.580 1.460
H22 -3.362 1.305 0.587 -1.240 0.748 0.888
H23 -2.125 2.842 -1.325 -0.526 0.747 0.101

# C=CC/N=C\C=C/c1ccc(C(F)(F)F)cc1

Energy above the relaxed shape: 7.068 eV

atom x y z Fx Fy Fz
C1 -4.351 2.174 -0.219 1.235 -1.310 -1.624
C2 -4.146 2.322 1.067 -0.199 -0.588 0.930
C3 -3.296 1.358 1.735 1.741 -4.264 5.291
N4 -2.823 0.029 1.126 2.061 0.710 -3.457
C5 -1.664 0.040 0.429 -3.169 6.448 4.043
C6 -0.809 1.421 0.459 -0.265 -4.469 -1.036
C7 0.484 1.279 0.110 0.593 3.305 -1.778
C8 1.297 0.121 -0.365 -4.883 -0.215 7.363
C9 2.216 0.179 -1.236 -0.623 11.045 -4.802
C10 3.063 -0.711 -1.475 8.849 -0.889 -9.808
C11 2.985 -1.834 -0.959 -0.777 -10.959 8.380
C12 3.835 -3.148 -1.002 -1.276 5.671 -7.194
F13 5.008 -3.125 -0.638 6.240 1.942 2.652
F14 3.957 -3.206 -2.409 -0.133 -1.006 -0.565
F15 3.421 -4.220 -0.603 -4.337 -4.939 2.017
C16 2.076 -2.013 0.135 1.857 -5.690 0.305
C17 1.325 -1.049 0.486 -6.472 4.576 2.428
H18 -4.916 2.856 -0.727 -1.633 1.580 -1.273
H19 -3.859 1.402 -0.899 -0.574 0.974 1.515
H20 -4.644 3.015 1.796 0.481 -0.407 -1.306
H21 -3.909 0.747 2.634 1.211 2.397 -1.753
H22 -2.385 1.838 2.254 -1.466 -0.499 -0.552
H23 -1.377 -0.651 -0.275 0.616 -2.161 -0.833
H24 -1.292 2.371 0.620 0.133 -0.055 0.087
H25 0.967 2.313 -0.095 -0.275 -1.804 0.524
H26 2.394 1.204 -1.831 -0.811 -2.155 1.290
H27 3.791 -0.739 -2.481 -1.631 0.863 2.819
H28 1.864 -2.991 0.741 1.250 1.593 -1.501
H29 0.499 -1.144 1.367 2.258 0.308 -2.164